**Bond dissociation enthalpies, computed (isolated molecules, 298.15 K, some bonds left out, machine-learned potential, ±0.6 kcal/mol)**

COC1CCN1:

bond: radicals formed, bond dissociation enthalpy (kcal/mol)
- C-H: COC1[CH]CN1 + hydrogen atom ([H]), 101.8
- C-H: [CH2]OC1CCN1 + hydrogen atom ([H]), 96.0
- N-H: COC1CC[N]1 + hydrogen atom ([H]), 96.0
- C-H: COC1C[CH]N1 + hydrogen atom ([H]), 94.8
- C-H: CO[C]1CCN1 + hydrogen atom ([H]), 93.7
- C-O: methoxy radical (C[O]) + [CH]1CCN1, 88.6
- C-O: methyl radical ([CH3]) + [O]C1CCN1, 82.0

NC(=O)N1CC(Cc2ccccc2)CC1=O:

- N-H: [NH]C(=O)N1CC(Cc2ccccc2)CC1=O + hydrogen atom ([H]), 115.7
- C-H: NC(=O)N1CC(Cc2cc[c]cc2)CC1=O + hydrogen atom ([H]), 113.0
- C-H: NC(=O)N1CC(Cc2c[c]ccc2)CC1=O + hydrogen atom ([H]), 112.7
- C-H: NC(=O)N1CC(Cc2[c]cccc2)CC1=O + hydrogen atom ([H]), 112.1
- C-N: amino radical ([NH2]) + O=[C]N1CC(Cc2ccccc2)CC1=O, 105.3
- C-N: N[C]=O + O=C1CC(Cc2ccccc2)C[N]1, 104.0
- C-C: [CH2]C1CC(=O)N(C(N)=O)C1 + phenyl radical ([c]1ccccc1), 103.6
- C-H: NC(=O)N1C[C](Cc2ccccc2)CC1=O + hydrogen atom ([H]), 96.6
- C-H: NC(=O)N1CC(Cc2ccccc2)[CH]C1=O + hydrogen atom ([H]), 94.6
- C-H: NC(=O)N1[CH]C(Cc2ccccc2)CC1=O + hydrogen atom ([H]), 94.5
- C-H: NC(=O)N1CC([CH]c2ccccc2)CC1=O + hydrogen atom ([H]), 89.1
- C-C: NC(=O)N1C[CH]CC1=O + benzyl radical ([CH2]c1ccccc1), 76.4

NC1CCN(Cc2ccccc2)C1:

- C-H: NC1CCN(Cc2[c]cccc2)C1 + hydrogen atom ([H]), 113.2
- C-H: NC1CCN(Cc2cc[c]cc2)C1 + hydrogen atom ([H]), 112.8
- C-H: NC1CCN(Cc2c[c]ccc2)C1 + hydrogen atom ([H]), 112.4
- N-H: [NH]C1CCN(Cc2ccccc2)C1 + hydrogen atom ([H]), 100.0
- C-H: NC1[CH]CN(Cc2ccccc2)C1 + hydrogen atom ([H]), 98.6
- C-C: [CH2]N1CCC(N)C1 + phenyl radical ([c]1ccccc1), 95.5
- C-H: N[C]1CCN(Cc2ccccc2)C1 + hydrogen atom ([H]), 91.9
- C-H: NC1C[CH]N(Cc2ccccc2)C1 + hydrogen atom ([H]), 91.8
- C-H: NC1[CH]N(Cc2ccccc2)CC1 + hydrogen atom ([H]), 91.2
- C-N: amino radical ([NH2]) + [CH]1CCN(Cc2ccccc2)C1, 85.0
- C-H: NC1CCN([CH]c2ccccc2)C1 + hydrogen atom ([H]), 83.3
- C-N: NC1CC[N]C1 + benzyl radical ([CH2]c1ccccc1), 66.8

COP(=O)(Cc1ccccc1)OC:

- C-H: COP(=O)(Cc1cc[c]cc1)OC + hydrogen atom ([H]), 112.9
- C-H: COP(=O)(Cc1[c]cccc1)OC + hydrogen atom ([H]), 112.9
- C-H: COP(=O)(Cc1c[c]ccc1)OC + hydrogen atom ([H]), 112.6
- O-P: methoxy radical (C[O]) + CO[P](=O)Cc1ccccc1, 110.4
- C-C: [CH2]P(=O)(OC)OC + phenyl radical ([c]1ccccc1), 104.7
- C-H: [CH2]OP(=O)(Cc1ccccc1)OC + hydrogen atom ([H]), 100.0
- C-O: methyl radical ([CH3]) + COP([O])(=O)Cc1ccccc1, 91.0
- C-H: COP(=O)([CH]c1ccccc1)OC + hydrogen atom ([H]), 90.6
- C-P: CO[P](=O)OC + benzyl radical ([CH2]c1ccccc1), 81.2

CC(=O)OCN(C)C(=O)CCC#N:

- C-C: [CH2]CC(=O)N(C)COC(C)=O + [C]#N, 121.2
- C-O: acetyl radical (C[C]=O) + CN(C[O])C(=O)CCC#N, 98.9
- C-H: [CH2]C(=O)OCN(C)C(=O)CCC#N + hydrogen atom ([H]), 98.5
- C-H: CC(=O)O[CH]N(C)C(=O)CCC#N + hydrogen atom ([H]), 96.9
- C-H: CC(=O)OCN(C)C(=O)[CH]CC#N + hydrogen atom ([H]), 96.5
- C-H: [CH2]N(COC(C)=O)C(=O)CCC#N + hydrogen atom ([H]), 95.3
- C-C: methyl radical ([CH3]) + CN(CO[C]=O)C(=O)CCC#N, 94.7
- C-H: CC(=O)OCN(C)C(=O)C[CH]C#N + hydrogen atom ([H]), 93.6
- C-N: C[N]COC(C)=O + N#CCC[C]=O, 93.0
- C-N: [CH2]OC(C)=O + C[N]C(=O)CCC#N, 92.2
- C-N: CC(=O)OC[N]C(=O)CCC#N + methyl radical ([CH3]), 91.3
- C-C: CC(=O)OCN(C)[C]=O + [CH2]CC#N, 87.7
- C-O: CC([O])=O + [CH2]N(C)C(=O)CCC#N, 84.1
- C-C: [CH2]C(=O)N(C)COC(C)=O + [CH2]C#N, 80.5

N#CC1CCC(=O)N1:

- N-H: N#CC1CCC(=O)[N]1 + hydrogen atom ([H]), 110.4
- C-C: [C]#N + O=C1CC[CH]N1, 110.3
- C-H: N#CC1[CH]CC(=O)N1 + hydrogen atom ([H]), 99.7
- C-H: N#CC1C[CH]C(=O)N1 + hydrogen atom ([H]), 96.2
- C-H: N#C[C]1CCC(=O)N1 + hydrogen atom ([H]), 83.4

NC(=O)c1cc(F)cnc1C(Cl)C1CCSCN1:

- C-F: NC(=O)c1c[c]cnc1C(Cl)C1CCSCN1 + fluorine atom ([F]), 125.2
- C-H: NC(=O)c1[c]c(F)cnc1C(Cl)C1CCSCN1 + hydrogen atom ([H]), 113.9
- N-H: [NH]C(=O)c1cc(F)cnc1C(Cl)C1CCSCN1 + hydrogen atom ([H]), 113.6
- C-H: NC(=O)c1cc(F)[c]nc1C(Cl)C1CCSCN1 + hydrogen atom ([H]), 107.9
- C-H: NC(=O)c1cc(F)cnc1C(Cl)C1[CH]CSCN1 + hydrogen atom ([H]), 100.4
- C-N: amino radical ([NH2]) + O=[C]c1cc(F)cnc1C(Cl)C1CCSCN1, 99.8
- C-C: N[C]=O + Fc1c[c]c(C(Cl)C2CCSCN2)nc1, 99.1
- C-C: NC(=O)c1[c]ncc(F)c1 + Cl[CH]C1CCSCN1, 94.5
- N-H: NC(=O)c1cc(F)cnc1C(Cl)C1CCSC[N]1 + hydrogen atom ([H]), 92.2
- C-H: NC(=O)c1cc(F)cnc1[C](Cl)C1CCSCN1 + hydrogen atom ([H]), 91.7
- C-H: NC(=O)c1cc(F)cnc1C(Cl)C1CCS[CH]N1 + hydrogen atom ([H]), 91.6
- C-C: NC(=O)c1cc(F)cnc1[CH]Cl + [CH]1CCSCN1, 76.1
- C-Cl: NC(=O)c1cc(F)cnc1[CH]C1CCSCN1 + chlorine atom ([Cl]), 74.1

O=C(Nc1ccc([N+](=O)[O-])cc1)NC1CO1:

- C-H: O=C(Nc1c[c]c([N+](=O)[O-])cc1)NC1CO1 + hydrogen atom ([H]), 115.7
- C-H: O=C(Nc1[c]cc([N+](=O)[O-])cc1)NC1CO1 + hydrogen atom ([H]), 114.0
- C-N: [NH]C(=O)NC1CO1 + O=[N+]([O-])c1cc[c]cc1, 108.1
- C-H: O=C(Nc1ccc([N+](=O)[O-])cc1)NC1[CH]O1 + hydrogen atom ([H]), 104.0
- N-H: O=C([N]C1CO1)Nc1ccc([N+](=O)[O-])cc1 + hydrogen atom ([H]), 100.9
- C-H: O=C(N[C]1CO1)Nc1ccc([N+](=O)[O-])cc1 + hydrogen atom ([H]), 100.7
- C-N: [NH]C(=O)Nc1ccc([N+](=O)[O-])cc1 + [CH]1CO1, 99.3
- N-H: O=C([N]c1ccc([N+](=O)[O-])cc1)NC1CO1 + hydrogen atom ([H]), 95.0
- C-N: O=[C]Nc1ccc([N+](=O)[O-])cc1 + [NH]C1CO1, 92.3
- C-N: O=[C]NC1CO1 + [NH]c1ccc([N+](=O)[O-])cc1, 84.4
- C-N: O=C(Nc1cc[c]cc1)NC1CO1 + O=[N+][O-], 75.4